# Computed conformers (isolated molecules, atoms numbered as in the SMILES, hydrogens last, ±0.4 kJ/mol)

## CC#C/C=C/C=C\C=C/C(=O)OC

conformer: shape | relative energy (kJ/mol)
- 1: C4-C5-C6-C7 -180°; C6-C7-C8-C9 180°; C8-C9-C10-O11 0°; C9-C10-O12-C13 -180° | 0.0
- 2: C4-C5-C6-C7 -180°; C6-C7-C8-C9 180°; C8-C9-C10-O11 -180°; C9-C10-O12-C13 -180° | 6.8
- 3: C4-C5-C6-C7 -180°; C6-C7-C8-C9 -180°; C8-C9-C10-O11 180°; C9-C10-O12-C13 180° | 6.9
- 4: C4-C5-C6-C7 -40°; C6-C7-C8-C9 171°; C8-C9-C10-O11 -3°; C9-C10-O12-C13 -180° | 13.4
- 5: C4-C5-C6-C7 -38°; C6-C7-C8-C9 169°; C8-C9-C10-O11 176°; C9-C10-O12-C13 -180° | 20.2

## CC#C/C=C/C=C\C=C\C(=O)OC

- 1: C4-C5-C6-C7 -180°; C6-C7-C8-C9 -180°; C8-C9-C10-O11 0°; C9-C10-O12-C13 -180° | 0.0
- 2: C4-C5-C6-C7 180°; C6-C7-C8-C9 180°; C8-C9-C10-O11 0°; C9-C10-O12-C13 -180° | 0.0
- 3: C4-C5-C6-C7 180°; C6-C7-C8-C9 180°; C8-C9-C10-O11 180°; C9-C10-O12-C13 -180° | 2.7
- 4: C4-C5-C6-C7 -175°; C6-C7-C8-C9 37°; C8-C9-C10-O11 2°; C9-C10-O12-C13 180° | 14.4
- 5: C4-C5-C6-C7 175°; C6-C7-C8-C9 -38°; C8-C9-C10-O11 -2°; C9-C10-O12-C13 -180° | 14.4

## COCc1cc(N)[nH]n1

- 1: C1-O2-C3-C4 -67°; O2-C3-C4-C5 -56°; C5-C6-N7-H16 121° | 0.0
- 2: C1-O2-C3-C4 179°; O2-C3-C4-C5 -43°; C5-C6-N7-H16 115° | 3.5
- 3: C1-O2-C3-C4 -180°; O2-C3-C4-C5 -1°; C5-C6-N7-H16 9° | 5.3
- 4: C1-O2-C3-C4 69°; O2-C3-C4-C5 -87°; C5-C6-N7-H16 117° | 7.4

## CN(/C=C\c1cccc(S)c1)c1nc2c([nH]1)C[C@H]2[Si](C)(C)C

- 1: C1-N2-C3-C4 -135°; C3-C4-C5-C6 -143°; C8-C9-S10-H31 148°; C1-N2-C12-N13 20°; C17-C18-Si19-C20 166° | 0.0
- 2: C1-N2-C3-C4 150°; C3-C4-C5-C6 -28°; C8-C9-S10-H31 0°; C1-N2-C12-N13 -13°; C17-C18-Si19-C20 51° | 5.0
- 3: C1-N2-C3-C4 -156°; C3-C4-C5-C6 -156°; C8-C9-S10-H31 -20°; C1-N2-C12-N13 32°; C17-C18-Si19-C20 167° | 9.8

## C#CN1C[C@H](O)C[C@@](C(C)=O)(C(F)(F)F)C1

- 1: C4-C5-O6-H21 -40°; C7-C8-C9-C10 -143°; C7-C8-C12-F13 64° | 0.0
- 2: C4-C5-O6-H21 -160°; C7-C8-C9-C10 180°; C7-C8-C12-F13 -63°; hydrogen bond O6-H···O11 2.11 Å | 6.6
- 3: C4-C5-O6-H21 71°; C7-C8-C9-C10 64°; C7-C8-C12-F13 72° | 7.6
- 4: C4-C5-O6-H21 174°; C7-C8-C9-C10 173°; C7-C8-C12-F13 168° | 7.7
- 5: C4-C5-O6-H21 -69°; C7-C8-C9-C10 171°; C7-C8-C12-F13 -73° | 8.1

## CC(C)/C=C/[Si](C)(C)C

- 1: C1-C2-C4-C5 -118°; C4-C5-Si6-C7 -120° | 0.0
- 2: C1-C2-C4-C5 -2°; C4-C5-Si6-C7 0° | 0.9
- 3: C1-C2-C4-C5 -119°; C4-C5-Si6-C7 -59° | 4.9